## Bonds broken and formed, calculated (isolated molecules, 298.15 K, bond dissociation enthalpies in kcal/mol, ±0.5 kcal/mol)

C#CCNC(=S)NCl + F (hydrogen fluoride) -> C#CF (fluoroacetylene) + CNC(=S)NCl: ΔH 28.7 kcal/mol
  broken: C-C in C#CCNC(=S)NCl 116.2, F-H in F (hydrogen fluoride) 136.3
  formed: C-F in C#CF (fluoroacetylene) 129.6, C-H in CNC(=S)NCl 94.2

C=CNC(=S)NCF + N (ammonia) -> NC(=S)NCF + C=CN: ΔH 2.4 kcal/mol
  broken: C-N in C=CNC(=S)NCF 78.6, N-H in N (ammonia) 107.2
  formed: C-N in NC(=S)NCF 94.8, N-H in C=CN 88.6

CC#CNC(N)=S + [H][H] (hydrogen) -> C#CNC(N)=S + C (methane): ΔH -8.3 kcal/mol
  broken: C-C in CC#CNC(N)=S 112.1, H-H in [H][H] (hydrogen) 104.1
  formed: C-H in C#CNC(N)=S 119.8, C-H in C (methane) 104.7